Computed geometry (isolated molecules, Å, at the energy minimum):

CC(=O)c1cc2cccc(Cl)c2[nH]1, C10H8ClNO:

21
CC(=O)c1cc2cccc(Cl)c2[nH]1
O -1.7298 2.5475 1.6561
C 1.1966 -1.7575 1.4239
H -0.3668 0.5334 2.2250
Cl 1.2108 -1.7813 3.1512
C -0.7079 1.0397 0.2105
H 1.1170 -1.6335 -2.4815
H -2.6808 2.3729 -1.2885
C 1.8481 -2.7123 0.6749
C -0.3182 0.4665 -0.9783
C -1.5168 2.2296 0.4995
C -2.0528 3.0108 -0.6675
H 2.3346 -3.4219 -1.2921
C 0.4635 -0.6816 -0.6500
C 1.1330 -1.6612 -1.4013
N -0.2074 0.3055 1.2587
H -0.5636 0.8258 -1.9630
C 1.8130 -2.6587 -0.7333
C 0.5047 -0.7421 0.7626
H -2.6313 3.8510 -0.2979
H 2.3855 -3.5027 1.1774
H -1.2315 3.3702 -1.2867

Rotational constants (GHz): 1.252, 0.482, 0.349

CCCCOc1ccc2c(CCO)cnnc2c1, C14H18N2O2:

36
CCCCOc1ccc2c(CCO)cnnc2c1
C 3.9440 -1.2751 -1.3617
H 1.7628 -3.4400 -2.6175
H -0.6248 2.0976 2.0631
H -0.5205 0.7687 3.2348
C 2.4973 -2.6694 -2.8572
H -3.0103 0.7837 3.4329
H -0.0212 -2.3263 -1.8593
H -4.5053 3.5106 3.5648
C 1.9454 -0.3417 0.1084
H -5.2515 2.0062 3.0353
H -1.7476 -1.3471 -0.4056
H 1.2474 0.9034 1.7031
C -4.6735 2.8679 2.7003
C -2.4817 1.6675 3.0693
H -3.5426 1.7997 1.2115
C -0.7063 -1.0830 -0.2875
C 0.9361 0.2099 0.9383
H 3.1498 -0.3307 -3.8835
H -2.8058 3.3034 1.7228
C 2.6920 -1.7468 -1.6916
N 4.1996 -0.3937 -0.3652
O 3.0157 -0.9970 -4.5619
H 3.4385 -3.1681 -3.0875
C 2.0386 -1.9096 -4.1019
N 3.2214 0.0698 0.3589
H 1.8781 -2.6102 -4.9185
C -1.1580 1.2389 2.4819
H 4.8202 -1.6021 -1.9050
H -5.2815 3.4205 1.9860
C 0.2565 -1.6207 -1.0897
C -3.3547 2.4290 2.0819
O -1.4273 0.3002 1.4435
C 1.6208 -1.2589 -0.9163
H -2.2740 2.2953 3.9394
H 1.0923 -1.3980 -3.9019
C -0.3699 -0.1539 0.7357

Rotational constants (GHz): 0.962, 0.167, 0.152

C[Si](C)(C)[C@@H](O)/C=C\S, C6H14OSSi:

23
C[Si](C)(C)[C@@H](O)/C=C\S
H -1.3131 1.7100 1.8566
C 0.7623 -1.5959 0.9214
H -2.2928 -1.9509 -0.1541
C -2.2697 -1.1902 0.6274
H 2.9894 1.4568 -1.5411
C 2.0924 0.8566 -1.5854
H 0.6635 -2.1035 1.8822
H -1.3407 1.8549 -1.9952
C -0.3299 0.5262 -0.9717
H 3.2690 -0.3839 -3.1572
Si -0.6078 -0.3497 0.6947
C 0.9578 1.2740 -1.0116
H 0.7427 -2.3569 0.1400
H 0.4078 1.4090 2.1165
H -0.7923 0.4834 3.0155
O -1.4467 1.4118 -1.1502
H 0.9651 2.2329 -0.5053
S 2.2538 -0.7173 -2.3547
C -0.5714 0.9339 2.0467
H -0.3254 -0.2411 -1.7587
H -2.5015 -1.6776 1.5755
H 1.7422 -1.1176 0.8943
H -3.0547 -0.4649 0.4142

Rotational constants (GHz): 1.617, 0.716, 0.640

C[C@@]1(COc2ncns2)N[C@@H](OB(O)O)[C@@H]2CCC[C@@H]2S1, C11H18BN3O4S2:

39
C[C@@]1(COc2ncns2)N[C@@H](OB(O)O)[C@@H]2CCC[C@@H]2S1
C -1.2940 -1.5127 1.6910
H -3.3728 -0.2957 -0.5678
S 0.6141 2.5930 -4.4010
C 2.4721 1.0933 -4.6317
H 0.9088 -0.0835 0.4133
O 1.9091 1.8774 -0.5799
N 2.1044 2.2726 -5.0630
H -0.3793 -1.3237 -2.6205
H -1.8542 -3.1668 3.0230
C 0.1287 0.4616 0.9441
O -0.4313 0.7366 -2.8212
C -0.9568 -2.6989 2.6238
H 1.4647 -1.4865 2.2965
H 1.2472 -0.3264 3.6118
C -0.2317 -0.4335 -2.0073
H -2.8969 -1.0261 -2.0999
C -0.0449 -2.1098 3.7060
H 2.4875 2.4804 -1.0492
C 0.5939 1.0770 -3.5787
H -0.6418 -1.6538 4.4986
S -1.0344 -2.0347 -0.0287
H -0.9338 0.3227 2.7631
H -2.3382 -1.2218 1.7969
C -1.2460 -0.3826 -0.8749
H -0.4104 -3.4614 2.0661
H 1.4783 3.9238 1.8041
C -2.6645 -0.2314 -1.3941
H 3.4216 0.6838 -4.9416
O 0.6466 1.6881 1.4206
O 1.8620 3.6621 0.9669
C -0.3575 -0.3548 2.1239
N 1.6675 0.3696 -3.7962
H -2.7763 0.7322 -1.8897
H 0.5943 -2.8627 4.1632
N -0.9413 0.7252 0.0028
B 1.4639 2.4114 0.5931
H 0.7872 -0.4283 -1.6304
H -1.7732 1.0104 0.5064
C 0.7275 -1.0262 2.9604

Rotational constants (GHz): 0.451, 0.168, 0.139

C[C@@]1(COc2ncns2)N[C@@H](OB(O)O)[C@H]2CCC[C@H]2S1, C11H18BN3O4S2:

39
C[C@@]1(COc2ncns2)N[C@@H](OB(O)O)[C@H]2CCC[C@H]2S1
C -0.1859 -1.4951 -0.3931
C -0.0444 2.2340 -0.8855
N -0.2205 -0.1648 -0.9762
C 1.7240 -0.8555 1.2001
H 3.8122 -0.5329 1.7903
H -1.0519 2.3617 -1.2838
S -1.5944 4.5576 2.6561
H 1.0796 -2.8020 0.6630
S 1.7161 0.8544 0.5928
C 3.6094 -1.6232 -0.1214
O -2.0267 -3.4874 -2.8550
N -2.7448 3.1315 0.9085
H 1.1923 -0.9094 2.1508
H -0.8739 0.1213 1.7322
N -2.9350 5.2143 1.9278
H 2.3148 -2.9201 -1.3477
C -3.3775 4.3338 1.0686
C -1.0083 0.9678 1.0641
O -0.8623 2.1287 1.9023
C 1.1846 -1.8363 0.1577
C 3.1847 -1.2899 1.3211
H -1.1375 -0.0304 -1.3917
C 2.3032 -1.9347 -0.8882
H 2.1290 -1.2040 -1.6747
H -3.5713 -1.9070 -1.8778
H 0.6636 2.1683 -1.7079
C -1.7332 3.1098 1.7312
H 4.1174 -0.7730 -0.5714
H -2.0133 0.9497 0.6439
O -0.4765 -2.4361 -1.4162
H 0.1952 3.1032 -0.2754
H -4.2522 4.5561 0.4765
H 3.2202 -2.1833 1.9479
O -2.7303 -1.7164 -1.4600
B -1.7409 -2.5485 -1.9090
C 0.0269 0.9534 -0.0681
H -0.9392 -1.6272 0.3943
H 4.3027 -2.4622 -0.1388
H -1.2559 -4.0064 -3.0870

Rotational constants (GHz): 0.400, 0.159, 0.122

C=C(CO/C=C/CC(C)=O)C(=O)O, C9H12O4:

25
C=C(CO/C=C/CC(C)=O)C(=O)O
C 0.6393 -1.4871 -0.3536
H 0.1635 0.9668 -0.7631
H -2.1582 4.8747 0.0136
H -2.0985 -0.2450 0.9416
H -1.9124 2.5325 -1.0517
C -0.7627 0.9229 -0.2098
C -1.5402 2.1907 -0.0792
H 3.7719 -4.3120 -1.4035
C -0.7283 3.3420 0.4894
C -1.5048 4.5864 0.8368
C -1.1814 -0.2030 0.3694
O -0.5801 -1.4187 0.3544
C 0.6245 -3.8524 0.4755
O 2.9621 -2.2203 -1.6636
O 0.4691 3.2683 0.6452
H -2.4278 2.0491 0.5423
H 0.4845 -1.2346 -1.4062
H -0.2941 -3.6741 1.0124
H 1.3546 -0.7648 0.0497
C 1.1899 -2.8751 -0.2344
O 2.9691 -4.3140 -0.8680
C 2.4453 -3.0794 -0.9908
H 1.0786 -4.8298 0.5193
H -2.1422 4.3821 1.6981
H -0.8218 5.3950 1.0761

Rotational constants (GHz): 1.985, 0.261, 0.239